Spider of single atoms of N, N38, computed

Start (Å):
N (0.80, 1.00, -0.01); N (-0.29, 1.46, -0.01); N (-1.16, 0.60, -0.05); N (-1.28, -0.63, -0.06); N (-0.31, -1.38, 0.02); N (0.79, -1.18, 0.00); N (2.64, 0.96, 0.63); N (3.70, 1.58, 1.15); N (4.40, 1.76, 0.14); N (5.38, 2.22, -1.12); N (1.05, 2.54, 0.66); N (1.52, 3.61, 1.24); N (1.70, 4.50, 0.24); N (2.24, 5.36, -0.89); N (-1.09, 2.56, 0.67); N (-1.46, 3.65, 1.04); N (-1.89, 4.44, 0.09); N (-2.17, 5.36, -0.98); N (-2.50, 1.03, 0.75); N (-3.67, 1.49, 1.10); N (-4.56, 1.76, -0.05); N (-5.32, 2.11, -0.84); N (-2.46, -1.00, 0.69); N (-3.62, -1.46, 1.13); N (-4.43, -1.91, 0.17); N (-5.28, -2.27, -0.81); N (-1.03, -2.55, 0.62); N (-1.45, -3.55, 1.30); N (-1.82, -4.52, 0.14); N (-2.20, -5.28, -1.01); N (1.02, -2.55, 0.72); N (1.58, -3.64, 1.11); N (1.99, -4.50, 0.19); N (2.22, -5.38, -1.00); N (2.60, -1.13, 0.63); N (3.54, -1.51, 1.13); N (4.50, -1.87, 0.07); N (5.45, -2.11, -0.99)

Relaxed: 19 N2 (nitrogen)
Energy released: 10378 kJ/mol, ±2%

Relaxed positions (Å):
N 0.29 1.77 0.92
N -0.57 2.02 1.55
N -1.92 0.63 -1.58
N -2.30 -0.24 -1.04
N 2.92 -3.93 -0.93
N 2.28 -3.07 -0.71
N 3.76 0.97 1.66
N 3.33 1.45 2.55
N 8.10 2.73 -1.00
N 8.23 2.50 -2.06
N 1.73 4.54 2.62
N 2.41 5.07 3.30
N 2.61 7.51 0.76
N 3.38 7.98 0.13
N -2.22 5.03 2.32
N -1.61 4.96 3.23
N -5.02 6.49 0.48
N -4.63 6.77 -0.50
N -4.74 2.69 1.73
N -5.43 3.44 2.14
N -7.21 3.93 -0.80
N -7.85 4.77 -1.10
N -5.59 0.71 -1.11
N -6.41 0.38 -0.46
N -10.38 -0.95 -3.54
N -10.98 -1.25 -4.41
N -0.06 -5.46 0.31
N -0.02 -6.10 1.20
N -0.62 -8.34 -1.62
N -0.80 -8.76 -2.62
N 3.17 -5.53 2.25
N 3.85 -5.99 2.98
N 2.67 -7.42 -1.61
N 3.40 -7.40 -0.79
N 4.64 -2.37 1.79
N 5.28 -2.40 2.68
N 7.33 -3.58 -0.08
N 8.08 -3.99 -0.78